## Bonds broken and formed (calculated, isolated molecules, 298.15 K, bond dissociation enthalpies in kcal/mol, from a machine-learned potential, ±0.6 kcal/mol)

CC(=O)Nc1ccc([N+](=O)[O-])nc1 + hydrogen fluoride, F -> CC(=O)NF + 2-nitropyridine, O=[N+]([O-])c1ccccn1: ΔH 61.7 kcal/mol
  broken: N-C in CC(=O)Nc1ccc([N+](=O)[O-])nc1 111.7, F-H in hydrogen fluoride, F 136.3
  formed: N-F in CC(=O)NF 71.9, C-H in 2-nitropyridine, O=[N+]([O-])c1ccccn1 114.4